## Computed geometry (gas phase, Å, at the energy minimum)

10
C2H5BO2
O -1.5138 1.0456 0.9822
H 0.0665 -0.0500 -2.0155
H 2.0281 0.4002 -1.5866
H -2.2402 -1.0902 0.7796
O -1.2984 -1.1465 0.5759
B 0.9176 0.1861 -1.2207
H 1.0796 1.0540 0.7946
H 1.1511 -0.6984 0.6995
C 0.6275 0.1858 0.3167
C -0.8180 0.1134 0.6743

Structure: BCC(=O)O